Distorted molecules, calculated positions (Å) and forces (meV/Å, ±9). Atoms in the order of the SMILES, hydrogens last

CC(=O)c1ccc(C2CCC2)cc1:

Energy above the relaxed shape: 11842 meV

atom x y z Fx Fy Fz
C1 1.761 2.579 3.504 -9900 414 3331
C2 0.569 1.361 3.277 249 -844 8122
O3 -0.004 0.865 4.391 2519 2500 -5980
C4 0.395 0.857 1.944 5547 9520 4292
C5 -0.151 -0.163 1.624 -13784 -13547 3273
C6 -0.693 -0.770 0.527 7577 7685 -727
C7 -0.106 -0.207 -0.579 5266 2880 -4807
C8 -0.042 -0.566 -2.043 -11073 -8071 7114
C9 -0.272 -2.234 -2.311 7177 2922 91
C10 -1.340 -1.981 -3.277 -471 -3157 231
C11 -1.717 -0.734 -2.673 4636 -4899 7417
C12 0.955 0.775 -0.473 -1401 4876 4804
C13 1.017 1.522 1.009 496 -3698 -9148
H14 2.665 2.283 3.290 4732 -1471 -1292
H15 1.241 3.313 2.798 1538 -170 1396
H16 1.532 2.764 4.730 984 -46 -3696
H17 -0.997 -0.467 2.552 2834 110 -1655
H18 -1.255 -1.467 0.332 -6032 -7220 -392
H19 0.360 -0.108 -2.732 5077 4582 -6082
H20 0.871 -2.344 -2.580 -2174 -979 -818
H21 -0.263 -2.863 -1.463 -1193 -245 1133
H22 -0.895 -1.913 -4.201 712 474 -2351
H23 -1.975 -2.853 -3.294 -1048 131 -309
H24 -2.146 -0.022 -3.047 -4256 7680 -4921
H25 -2.235 -0.888 -1.701 115 -235 -597
H26 1.339 1.581 -1.250 -777 -2588 1054
H27 1.724 2.207 1.058 2650 3395 516

C=C(C)C[S@@](C)=O:

Energy above the relaxed shape: 6786 meV

atom x y z Fx Fy Fz
C1 -0.056 -1.314 -1.253 -3525 7532 -4232
C2 -0.769 -0.181 -0.747 7825 -12397 6004
C3 -0.964 0.922 -1.396 -3517 9469 -4029
C4 -0.646 -0.418 0.960 -7786 9213 -7148
S5 0.404 0.571 1.794 1725 8232 -192
C6 1.934 0.129 1.139 -1894 -5436 3490
O7 0.513 2.183 1.227 -1477 -4186 1569
H8 0.007 -1.434 -2.352 183 541 439
H9 0.099 -2.158 -0.842 986 -5539 3805
H10 -0.685 1.996 -1.027 650 -2231 -424
H11 -1.997 1.060 -1.157 -1828 728 65
H12 -1.087 0.894 -2.515 1013 -322 1044
H13 -1.952 -0.018 1.165 3943 -910 319
H14 -0.597 -1.258 1.369 390 -7829 2430
H15 1.985 -0.137 0.145 441 752 -2328
H16 2.618 0.557 1.801 1523 904 -17
H17 1.778 -0.988 1.599 1346 1478 -795